Geometry and vibrations (calculated, gas phase, Å, at the energy minimum):

C[C@H]1CCC[C@@H](Cl)N[C@H]1CCc1cnccc1/C=N/c1nnn[nH]1, C16H22ClN7

Vibrational wavenumbers, cm⁻¹: 17, 36, 44, 54, 61, 69, 79, 110, 122, 133, 156, 169, 207, 215, 233, 264, 278, 291, 299, 302, 322, 359, 376, 381, 410, 429, 467, 475, 490, 519, 535, 555, 581, 589, 610, 632, 689, 726, 745, 760, 765, 774, 804, 826, 840, 858, 860, 893, 898, 922, 948, 953, 972, 983, 987, 1005, 1008, 1009, 1014, 1063, 1071, 1076, 1085, 1095, 1116, 1117, 1130, 1131, 1161, 1181, 1184, 1194, 1206, 1228, 1238, 1253, 1264, 1265, 1277, 1279, 1298, 1333, 1335, 1346, 1347, 1355, 1369, 1376, 1379, 1388, 1394, 1409, 1410, 1412, 1419, 1444, 1464, 1483, 1487, 1494, 1500, 1502, 1509, 1515, 1521, 1526, 1573, 1607, 1638, 1668, 3000, 3013, 3018, 3024, 3027, 3030, 3030, 3055, 3067, 3077, 3097, 3101, 3106, 3111, 3113, 3132, 3146, 3165, 3182, 3215, 3508, 3671
Zero-point energy: 240.3 kcal/mol
Entropy at 298.15 K (vibrations below 60 cm^-1 counted as 60): 644.1 J/(mol K)
Rotational constants (GHz): 0.257, 0.191, 0.122

46
C16H22ClN7
C -2.4830 -2.8203 0.3965
C -1.0432 -2.4638 0.0378
C -0.5647 -3.2185 -1.2092
C 0.9134 -3.6059 -1.1493
C 1.9199 -2.4588 -1.2340
C 1.6006 -1.3057 -0.2960
Cl 3.0609 -0.2161 -0.2541
N 0.4472 -0.5529 -0.6780
C -0.8259 -0.9355 -0.0622
C -1.9340 -0.2195 -0.8260
C -1.7692 1.3059 -0.8802
C -1.6657 1.9021 0.4992
C -2.8114 1.8959 1.3047
N -2.8700 2.3264 2.5600
C -1.7349 2.8083 3.0863
C -0.5470 2.8832 2.3855
C -0.4977 2.4243 1.0648
C 0.7551 2.5260 0.3075
N 1.8242 2.9602 0.8674
C 2.9176 3.0750 0.0296
N 2.9654 3.2750 -1.2713
N 4.2844 3.3269 -1.5856
N 5.0232 3.1714 -0.5373
N 4.1738 3.0268 0.4926
H -2.8475 -2.2235 1.2339
H -2.5473 -3.8699 0.6812
H -3.1544 -2.6658 -0.4483
H -0.4227 -2.8087 0.8712
H -0.7741 -2.6395 -2.1145
H -1.1470 -4.1374 -1.3001
H 1.0780 -4.1525 -0.2164
H 1.1379 -4.3048 -1.9568
H 1.9464 -2.0482 -2.2475
H 2.9191 -2.8369 -1.0214
H 1.4890 -1.6362 0.7341
H 0.3646 -0.5485 -1.6877
H -0.8202 -0.5432 0.9609
H -1.9884 -0.6092 -1.8476
H -2.8882 -0.4469 -0.3536
H -0.9105 1.5696 -1.4903
H -2.6461 1.7250 -1.3771
H -3.7408 1.5167 0.8925
H -1.7939 3.1531 4.1100
H 0.3431 3.2940 2.8381
H 0.7619 2.2362 -0.7375
H 4.5023 2.8657 1.4278

C[C@H]1CCC[C@H](Cn2cnnn2)[C@H](N(C)C)C1, C12H23N5

Vibrational wavenumbers, cm⁻¹: 30, 37, 54, 74, 82, 120, 163, 176, 217, 239, 248, 249, 264, 278, 294, 331, 342, 366, 375, 400, 426, 446, 483, 564, 600, 621, 678, 730, 732, 754, 782, 831, 863, 869, 889, 926, 945, 952, 984, 994, 1005, 1037, 1047, 1057, 1068, 1082, 1091, 1099, 1115, 1119, 1130, 1171, 1173, 1188, 1198, 1210, 1218, 1237, 1253, 1273, 1277, 1288, 1305, 1330, 1332, 1340, 1351, 1364, 1376, 1388, 1394, 1398, 1410, 1415, 1422, 1430, 1444, 1464, 1474, 1480, 1487, 1492, 1501, 1505, 1506, 1508, 1514, 1516, 1528, 1529, 1532, 2964, 2971, 3012, 3023, 3025, 3029, 3030, 3039, 3045, 3056, 3066, 3068, 3074, 3076, 3077, 3084, 3095, 3100, 3106, 3114, 3136, 3139, 3301
Zero-point energy: 224.6 kcal/mol
Entropy at 298.15 K (vibrations below 60 cm^-1 counted as 60): 542.7 J/(mol K)
Rotational constants (GHz): 0.663, 0.357, 0.324

40
C12H23N5
C -2.4826 -0.9786 -1.5322
C -1.8467 -1.6421 -0.3156
C -0.7826 -2.6764 -0.7513
C 0.3882 -2.8245 0.2154
C 1.4225 -1.6861 0.1066
C 0.9018 -0.3614 -0.4652
C 2.0774 0.5869 -0.6708
N 1.6708 1.7902 -1.3750
C 1.5430 3.0511 -0.9492
N 1.0664 3.7912 -1.9253
N 0.8961 2.9408 -2.9704
N 1.2530 1.7403 -2.6504
C -0.2662 0.3521 0.2471
N 0.1887 1.2856 1.2916
C 0.5713 0.6756 2.5536
C -0.7727 2.3502 1.5254
C -1.3567 -0.6144 0.7122
H -3.2889 -0.3043 -1.2419
H -1.7491 -0.4023 -2.0989
H -2.8969 -1.7293 -2.2055
H -2.6332 -2.2000 0.2010
H -0.3993 -2.4171 -1.7415
H -1.2753 -3.6422 -0.8727
H 0.0073 -2.8988 1.2348
H 0.8995 -3.7679 0.0211
H 1.9114 -1.5343 1.0704
H 2.2127 -2.0146 -0.5742
H 0.5302 -0.5859 -1.4671
H 2.4993 0.9056 0.2792
H 2.8524 0.1035 -1.2636
H 1.7866 3.3728 0.0454
H -0.7050 1.0021 -0.5154
H -0.2771 0.2680 3.1195
H 1.0502 1.4310 3.1763
H 1.2866 -0.1267 2.3896
H -1.7103 1.9994 1.9784
H -1.0075 2.8493 0.5859
H -0.3345 3.0845 2.2018
H -2.2214 -0.0277 1.0326
H -1.0092 -1.1457 1.5983

C[C@H]1CCC[C@H](Cn2cnnn2)[C@@H](N(C)C)C1, C12H23N5

Vibrational wavenumbers, cm⁻¹: 26, 38, 56, 79, 94, 142, 146, 157, 220, 236, 242, 251, 255, 271, 291, 304, 350, 366, 379, 399, 426, 460, 508, 527, 544, 573, 678, 732, 765, 773, 837, 842, 854, 865, 911, 920, 928, 966, 978, 984, 1029, 1041, 1048, 1057, 1066, 1071, 1092, 1115, 1120, 1121, 1131, 1144, 1171, 1193, 1195, 1197, 1208, 1228, 1249, 1276, 1278, 1296, 1303, 1320, 1322, 1328, 1347, 1364, 1380, 1387, 1392, 1399, 1403, 1410, 1416, 1421, 1447, 1463, 1474, 1481, 1489, 1492, 1493, 1498, 1504, 1505, 1507, 1510, 1516, 1526, 1532, 2952, 2969, 2990, 3000, 3007, 3021, 3022, 3027, 3034, 3046, 3059, 3064, 3071, 3075, 3078, 3080, 3085, 3101, 3110, 3119, 3126, 3136, 3286
Zero-point energy: 224.1 kcal/mol
Entropy at 298.15 K (vibrations below 60 cm^-1 counted as 60): 544.7 J/(mol K)
Rotational constants (GHz): 0.733, 0.288, 0.225

40
C12H23N5
C -1.6499 -3.2654 1.3504
C -1.2421 -1.8012 1.2294
C -0.3525 -1.4185 2.4091
C 0.2220 -0.0050 2.3908
C 1.2775 0.2018 1.3014
C 0.7408 0.6576 -0.0563
C 0.4465 2.1570 -0.0685
N 1.6520 2.9640 -0.0177
C 2.5080 3.2950 -0.9921
N 3.5001 3.9889 -0.4820
N 3.2321 4.0740 0.8460
N 2.1310 3.4625 1.1350
C -0.5283 -0.0642 -0.5335
N -0.6965 0.1939 -1.9733
C -2.0809 0.0704 -2.3934
C 0.1489 -0.6320 -2.8210
C -0.6087 -1.5459 -0.1411
H -0.7747 -3.9119 1.2613
H -2.1163 -3.4666 2.3147
H -2.3547 -3.5446 0.5670
H -2.1511 -1.1896 1.2814
H -0.9284 -1.5618 3.3266
H 0.4824 -2.1265 2.4574
H -0.5853 0.7280 2.2948
H 0.6825 0.1877 3.3602
H 2.0077 0.9402 1.6357
H 1.8310 -0.7312 1.1752
H 1.5234 0.4805 -0.7988
H -0.0906 2.4119 -0.9800
H -0.1516 2.4455 0.7945
H 2.3761 3.0305 -2.0253
H -1.3818 0.4335 -0.0582
H -2.1642 0.3595 -3.4401
H -2.7078 0.7363 -1.8020
H -2.4743 -0.9525 -2.2975
H -0.1524 -1.6883 -2.8326
H 0.0957 -0.2589 -3.8428
H 1.1868 -0.5800 -2.4988
H 0.3767 -2.0190 -0.1928
H -1.2289 -2.0557 -0.8829

C[C@H]1CCC[C@H](F)[C@H](C)C1, C9H17F

Vibrational wavenumbers, cm⁻¹: 94, 97, 144, 214, 239, 252, 266, 284, 317, 337, 383, 394, 465, 490, 577, 671, 784, 793, 844, 876, 887, 940, 954, 975, 998, 1013, 1058, 1068, 1083, 1098, 1118, 1154, 1201, 1204, 1208, 1262, 1284, 1294, 1323, 1343, 1347, 1364, 1389, 1396, 1404, 1407, 1409, 1413, 1422, 1430, 1482, 1487, 1495, 1500, 1506, 1506, 1508, 1510, 3009, 3010, 3022, 3024, 3028, 3031, 3033, 3037, 3042, 3058, 3065, 3072, 3083, 3096, 3107, 3110, 3111
Zero-point energy: 155.7 kcal/mol
Entropy at 298.15 K (vibrations below 60 cm^-1 counted as 60): 410.9 J/(mol K)
Rotational constants (GHz): 1.591, 1.190, 0.851

27
C9H17F
C 1.2152 2.5435 0.4478
C 0.6066 1.1486 0.5407
C -0.8821 1.2235 0.8876
C -1.3829 0.0021 1.6537
C -1.5289 -1.2825 0.8471
C -0.3220 -1.7305 0.0461
F 0.7796 -1.8810 0.8987
C 0.0582 -0.8282 -1.1227
C 0.7814 -1.6305 -2.2008
C 0.9137 0.3886 -0.7527
H 0.6947 3.1375 -0.3066
H 2.2675 2.4951 0.1651
H 1.1436 3.0696 1.3996
H 1.0975 0.6206 1.3619
H -1.4777 1.3863 -0.0172
H -1.0423 2.1013 1.5181
H -0.7027 -0.1781 2.4889
H -2.3574 0.2251 2.0925
H -1.8045 -2.0922 1.5255
H -2.3515 -1.1797 0.1338
H -0.5284 -2.7311 -0.3429
H -0.8879 -0.4732 -1.5411
H 1.0794 -0.9876 -3.0290
H 0.1498 -2.4250 -2.5982
H 1.6827 -2.0847 -1.7876
H 1.9596 0.0743 -0.7167
H 0.8388 1.0884 -1.5915

C[C@H]1CCC[C@H](F)[C@@H](C)C1, C9H17F

Vibrational wavenumbers, cm⁻¹: 76, 120, 158, 219, 241, 252, 274, 283, 315, 349, 360, 410, 442, 492, 534, 566, 758, 817, 852, 884, 902, 945, 957, 974, 1012, 1045, 1056, 1075, 1090, 1103, 1119, 1173, 1182, 1198, 1224, 1237, 1265, 1303, 1311, 1337, 1344, 1351, 1365, 1386, 1400, 1403, 1406, 1412, 1414, 1430, 1488, 1491, 1501, 1504, 1506, 1508, 1512, 1514, 3005, 3009, 3014, 3017, 3025, 3026, 3030, 3034, 3044, 3056, 3059, 3082, 3094, 3099, 3104, 3109, 3134
Zero-point energy: 155.5 kcal/mol
Entropy at 298.15 K (vibrations below 60 cm^-1 counted as 60): 411.7 J/(mol K)
Rotational constants (GHz): 1.847, 1.004, 0.717

27
C9H17F
C -2.0635 -1.5995 1.1218
C -0.7526 -1.0016 0.6236
C -0.1999 -1.8743 -0.5066
C 0.8987 -1.2490 -1.3674
C 1.8972 -0.3706 -0.6132
C 1.4289 1.0661 -0.4996
F 2.5270 1.8360 -0.0920
C 0.2916 1.3529 0.4634
C -0.0858 2.8281 0.3885
C -0.9365 0.4686 0.2337
H -2.4281 -1.0750 2.0050
H -1.9443 -2.6531 1.3764
H -2.8298 -1.5285 0.3472
H -0.0398 -1.0271 1.4538
H -1.0293 -2.1612 -1.1598
H 0.1706 -2.8020 -0.0636
H 0.4473 -0.6499 -2.1624
H 1.4364 -2.0513 -1.8733
H 2.8424 -0.3412 -1.1559
H 2.1127 -0.7726 0.3793
H 1.1586 1.4299 -1.4970
H 0.6730 1.1386 1.4674
H -0.5030 3.0655 -0.5922
H 0.7814 3.4638 0.5520
H -0.8377 3.0708 1.1387
H -1.2717 0.5487 -0.8069
H -1.7438 0.8879 0.8391

C[C@H]1CCC[C@@H](F)[C@H](C)C1, C9H17F

Vibrational wavenumbers, cm⁻¹: 72, 121, 160, 228, 240, 253, 262, 308, 313, 344, 409, 426, 444, 475, 521, 612, 777, 832, 841, 891, 898, 915, 963, 975, 995, 1037, 1047, 1068, 1090, 1100, 1114, 1163, 1173, 1203, 1228, 1254, 1267, 1286, 1324, 1329, 1346, 1352, 1356, 1393, 1398, 1406, 1408, 1412, 1417, 1431, 1484, 1492, 1498, 1504, 1505, 1507, 1508, 1515, 3001, 3010, 3018, 3020, 3025, 3027, 3030, 3037, 3042, 3057, 3064, 3075, 3093, 3099, 3104, 3111, 3125
Zero-point energy: 155.6 kcal/mol
Entropy at 298.15 K (vibrations below 60 cm^-1 counted as 60): 410.2 J/(mol K)
Rotational constants (GHz): 1.790, 1.066, 0.737

27
C9H17F
C -2.2145 0.7911 -1.3887
C -0.8934 0.5756 -0.6580
C -0.7205 1.6636 0.4046
C 0.6532 1.7587 1.0588
C 1.1989 0.4664 1.6627
C 1.5949 -0.5405 0.6015
F 2.6340 -1.3363 1.1068
C 0.5046 -1.4894 0.1290
C 0.9464 -2.1785 -1.1573
C -0.8687 -0.8273 -0.0347
H -3.0518 0.6784 -0.6969
H -2.2708 1.7901 -1.8206
H -2.3443 0.0640 -2.1901
H -0.0829 0.6638 -1.3905
H -1.4793 1.4965 1.1766
H -0.9489 2.6334 -0.0445
H 1.3763 2.1206 0.3215
H 0.6087 2.5196 1.8397
H 0.4858 0.0242 2.3627
H 2.1026 0.6978 2.2271
H 2.0267 -0.0073 -0.2512
H 0.4190 -2.2449 0.9151
H 1.9419 -2.6054 -1.0471
H 0.9718 -1.4657 -1.9843
H 0.2579 -2.9784 -1.4266
H -1.3745 -0.7711 0.9331
H -1.4731 -1.4990 -0.6488